Bond lengths and angles (computed, gas phase, atoms numbered as in the SMILES, hydrogens last):

CC(=O)NC1CCN(C2CC2)CC1

bond,length (Å)
C1-C2,1.510
C2=O3,1.220
C2-N4,1.359
N4-C5,1.451
C5-C6,1.520
C6-C7,1.520
C7-N8,1.457
N8-C9,1.433
C9-C10,1.496
C10-C11,1.508
N8-C12,1.459
C12-C13,1.519
C13-C5,1.525
C11-C9,1.496

angle,value (degrees)
C1-C2-O3,121.9
C1-C2-N4,115.7
O3-C2-N4,122.3
C2-N4-C5,121.8
N4-C5-C6,110.2
N4-C5-C13,112.1
C6-C5-C13,110.1
C5-C6-C7,110.4
C6-C7-N8,110.8
C7-N8-C9,110.9
C7-N8-C12,110.7
C9-N8-C12,110.9
N8-C9-C10,117.4
N8-C9-C11,117.6

CC(=O)NC1CCN(C=O)CC1

bond,length (Å)
C1-C2,1.508
C2=O3,1.220
C2-N4,1.359
N4-C5,1.450
C5-C6,1.522
C6-C7,1.524
C7-N8,1.449
N8-C9,1.354
C9=O10,1.216
N8-C11,1.448
C11-C12,1.523
C12-C5,1.527

angle,value (degrees)
C1-C2-O3,122.2
C1-C2-N4,115.9
O3-C2-N4,121.9
C2-N4-C5,121.6
N4-C5-C6,110.0
N4-C5-C12,111.8
C6-C5-C12,110.7
C5-C6-C7,110.5
C6-C7-N8,110.4
C7-N8-C9,120.8
C7-N8-C11,116.3
C9-N8-C11,122.4
N8-C9-O10,125.4
N8-C11-C12,110.4

CC(=O)NC1CCN(Cc2ccccc2)CC1

bond,length (Å)
C1-C2,1.509
C2=O3,1.219
C2-N4,1.358
N4-C5,1.450
C5-C6,1.519
C6-C7,1.519
C7-N8,1.457
N8-C9,1.457
C9-C10,1.506
C10:C11,1.391
C11:C12,1.393
C12:C13,1.389
C13:C14,1.393
C14:C15,1.388
N8-C16,1.458
C16-C17,1.519
C17-C5,1.524
C15:C10,1.396

angle,value (degrees)
C1-C2-O3,122.1
C1-C2-N4,115.6
O3-C2-N4,122.3
C2-N4-C5,122.0
N4-C5-C6,110.1
N4-C5-C17,112.3
C6-C5-C17,109.9
C5-C6-C7,110.4
C6-C7-N8,111.0
C7-N8-C9,110.8
C7-N8-C16,110.3
C9-N8-C16,110.4
N8-C9-C10,112.3
C9-C10-C11,121.1

CC(=O)NC1CCN(N(C)C)CC1

bond,length (Å)
C1-C2,1.511
C2=O3,1.219
C2-N4,1.364
N4-C5,1.450
C5-C6,1.527
C6-C7,1.521
C7-N8,1.453
N8-N9,1.430
N9-C10,1.450
N9-C11,1.456
N8-C12,1.459
C12-C13,1.520
C13-C5,1.523

angle,value (degrees)
C1-C2-O3,121.9
C1-C2-N4,116.9
O3-C2-N4,121.2
C2-N4-C5,127.1
N4-C5-C6,112.8
N4-C5-C13,109.8
C6-C5-C13,109.6
C5-C6-C7,111.0
C6-C7-N8,109.6
C7-N8-N9,110.0
C7-N8-C12,111.1
N9-N8-C12,115.0
N8-N9-C10,109.5
N8-N9-C11,114.6

CC(=O)NC1CCN(OC(C)=O)CC1

bond,length (Å)
C1-C2,1.509
C2=O3,1.219
C2-N4,1.359
N4-C5,1.450
C5-C6,1.525
C6-C7,1.524
C7-N8,1.463
N8-O9,1.453
O9-C10,1.357
C10-C11,1.503
C10=O12,1.198
N8-C13,1.465
C13-C14,1.525
C14-C5,1.520

angle,value (degrees)
C1-C2-O3,122.0
C1-C2-N4,115.9
O3-C2-N4,122.1
C2-N4-C5,121.6
N4-C5-C6,112.1
N4-C5-C14,110.3
C6-C5-C14,110.0
C5-C6-C7,110.3
C6-C7-N8,114.6
C7-N8-O9,103.9
C7-N8-C13,111.2
O9-N8-C13,107.4
N8-O9-C10,112.7
O9-C10-C11,109.6